# Conformers, computed (gas phase, atoms numbered as in the SMILES, hydrogens last, from a machine-learned potential, ±0.4 kJ/mol)

## CC(=O)[C@H]1C(=O)N[C@@H]1B(O)O

conformer	shape	relative energy (kJ/mol)
1	C1-C2-C4-C5 80°; N7-C8-B9-O10 173°; C8-B9-O10-H18 177°; C8-B9-O11-H19 1°	0.00
2	C1-C2-C4-C5 75°; N7-C8-B9-O10 21°; C8-B9-O10-H18 179°; C8-B9-O11-H19 -177°	14.61

## CC(=O)NC/C=C/C(=O)CCN

conformer	shape	relative energy (kJ/mol)
1	C1-C2-N4-C5 -177°; C2-N4-C5-C6 98°; N4-C5-C6-C7 -4°; C6-C7-C8-O9 -178°; C7-C8-C10-C11 -176°	0.00
2	C1-C2-N4-C5 178°; C2-N4-C5-C6 -94°; N4-C5-C6-C7 7°; C6-C7-C8-O9 5°; C7-C8-C10-C11 179°	1.43
3	C1-C2-N4-C5 176°; C2-N4-C5-C6 -77°; N4-C5-C6-C7 -121°; C6-C7-C8-O9 -177°; C7-C8-C10-C11 177°	2.82
4	C1-C2-N4-C5 178°; C2-N4-C5-C6 -85°; N4-C5-C6-C7 -122°; C6-C7-C8-O9 -179°; C7-C8-C10-C11 179°	6.32
5	C1-C2-N4-C5 177°; C2-N4-C5-C6 -77°; N4-C5-C6-C7 -122°; C6-C7-C8-O9 180°; C7-C8-C10-C11 86°	7.10

## CC(=O)NC/C=C\C(=O)CCN

conformer	shape	relative energy (kJ/mol)
1	C1-C2-N4-C5 174°; C2-N4-C5-C6 -76°; N4-C5-C6-C7 -74°; C6-C7-C8-O9 15°; C7-C8-C10-C11 176°; hydrogen bond N4-H···O9 2.25 Å	0.00
2	C1-C2-N4-C5 176°; C2-N4-C5-C6 -81°; N4-C5-C6-C7 -76°; C6-C7-C8-O9 18°; C7-C8-C10-C11 -178°; hydrogen bond N4-H···O9 2.26 Å	0.36
3	C1-C2-N4-C5 176°; C2-N4-C5-C6 -78°; N4-C5-C6-C7 -75°; C6-C7-C8-O9 17°; C7-C8-C10-C11 179°; hydrogen bond N4-H···O9 2.25 Å	6.33
4	C1-C2-N4-C5 170°; C2-N4-C5-C6 -67°; N4-C5-C6-C7 -59°; C6-C7-C8-O9 -11°; C7-C8-C10-C11 -65°; hydrogen bond N4-H···O9 2.18 Å	7.79